Conformers (computed, isolated molecules, atoms numbered as in the SMILES, hydrogens last, from a machine-learned potential, ±0.1 kcal/mol)

C=C[C@@H](S/C=C/Cl)C(=C)C:

conformer: shape | relative energy (kcal/mol)
1: C1-C2-C3-S4 119°; C2-C3-S4-C5 70°; C3-S4-C5-C6 -134°; C2-C3-C8-C9 -10° | 0.00
2: C1-C2-C3-S4 113°; C2-C3-S4-C5 173°; C3-S4-C5-C6 -136°; C2-C3-C8-C9 126° | 0.00
3: C1-C2-C3-S4 -142°; C2-C3-S4-C5 -176°; C3-S4-C5-C6 -135°; C2-C3-C8-C9 113° | 0.31
4: C1-C2-C3-S4 114°; C2-C3-S4-C5 -71°; C3-S4-C5-C6 126°; C2-C3-C8-C9 -13° | 0.50
5: C1-C2-C3-S4 0°; C2-C3-S4-C5 71°; C3-S4-C5-C6 174°; C2-C3-C8-C9 -21° | 0.70

C#C[C@@]1(CO)N[C@@H]2[C@@H](B(O)OC(F)F)[C@@H](C)CN[C@H]2C[C@H]1N:

1: C2-C3-C4-O5 -178°; C3-C4-O5-H26 88°; C7-C8-B9-O10 -21°; C8-B9-O10-H30 -3°; C8-B9-O11-C12 -180°; C2 on C3 axial; C4 on C3 equatorial; C8 on C7 equatorial; N18 on C19 equatorial; N22 on C21 equatorial; N6 on C7 equatorial; B9 on C8 equatorial; C16 on C15 axial; C20 on C19 equatorial; hydrogen bond O10-H···N6 1.85 Å | 0.00
2: C2-C3-C4-O5 -167°; C3-C4-O5-H26 -164°; C7-C8-B9-O10 6°; C8-B9-O10-H30 -178°; C8-B9-O11-C12 -172°; C2 on C3 axial; C4 on C3 equatorial; C8 on C7 equatorial; N18 on C19 equatorial; N22 on C21 equatorial; N6 on C7 equatorial; B9 on C8 equatorial; C16 on C15 axial; C20 on C19 equatorial; hydrogen bond N6-H···O10 2.26 Å | 9.88
3: C2-C3-C4-O5 174°; C3-C4-O5-H26 83°; C7-C8-B9-O10 70°; C8-B9-O10-H30 177°; C8-B9-O11-C12 156°; C2 on C3 axial; C4 on C3 equatorial; C8 on C7 equatorial; N18 on C19 equatorial; N22 on C21 equatorial; N6 on C7 equatorial; B9 on C8 equatorial; C16 on C15 axial; C20 on C19 equatorial | 10.46
4: C2-C3-C4-O5 -58°; C3-C4-O5-H26 56°; C7-C8-B9-O10 69°; C8-B9-O10-H30 177°; C8-B9-O11-C12 158°; C2 on C3 axial; C4 on C3 equatorial; C8 on C7 equatorial; N18 on C19 equatorial; N22 on C21 equatorial; N6 on C7 equatorial; B9 on C8 equatorial; C16 on C15 axial; C20 on C19 equatorial; hydrogen bond N22-H···O5 2.22 Å | 11.02
5: C2-C3-C4-O5 -178°; C3-C4-O5-H26 -163°; C7-C8-B9-O10 57°; C8-B9-O10-H30 -174°; C8-B9-O11-C12 -177°; C2 on C3 axial; C4 on C3 equatorial; C8 on C7 equatorial; N18 on C19 equatorial; N22 on C21 equatorial; N6 on C7 equatorial; B9 on C8 equatorial; C16 on C15 axial; C20 on C19 equatorial | 11.09